## Enthalpies of isomers (computed, isolated molecules, 298.15 K)

### C9H16O (±0.5 kcal/mol)

isomer: relative enthalpy (kcal/mol)
- CCC(=C=O)CC(C)(C)C: 8.2
- C=CO[C@H](/C=C/CC)CC: 25.6
- C/C=C/C(=O)CC(C)(C)C: 0.0
- O=CCCCCCC1CC1: 19.5
- CC[C@H]1CO[C@@H](C2CC2)C1: 19.7

### C5H10BrOP (±0.4 kcal/mol)

- CP(C)CO/C=C\Br: 26.6
- CP(C)CC(=O)CBr: 0.0
- CP(C)[C@H](Br)CC=O: 4.2
- CP(C)/C=C\[C@H](O)Br: 12.6
- CP(C)C/C(O)=C/Br: 8.1

### C13H22FN3O2S (±0.3 kcal/mol)

- O=C(N[C@H]1CCC[C@H]2NCO[C@@H]21)N[C@H]1CSCC[C@H]1F: 1.8
- O=C(N[C@H]1CCC[C@H]2NCO[C@@H]21)N[C@H]1CSCC[C@@H]1F: 2.5
- O=C(N[C@H]1CCC[C@H]2NCO[C@H]21)N[C@H]1CSCC[C@H]1F: 0.0
- O=C(N[C@H]1CCC[C@@H]2NCO[C@H]21)N[C@H]1CSCC[C@H]1F: 4.4

### C7H12S (±0.18 kcal/mol)

- CS/C=C(\C)C1CC1: 0.0
- CS/C=C(/C)C1CC1: 0.0

### C14H17FN6O3 (±0.3 kcal/mol)

- CCc1c([N+](=O)[O-])nc2cc(F)c(N)cc2c1N(/C=N\O)CCN: 0.0
- CCc1c([N+](=O)[O-])nc2cc(F)c(N)cc2c1N(/C=N/O)CCN: 0.2

### C12H15NO2 (±0.7 kcal/mol)

- NC(=O)[C@H]1CO[C@@H](Cc2ccccc2)C1: 0.0
- CC(=O)N[C@H]1C[C@@H](c2ccccc2)CO1: 3.7
- NC(=O)[C@H]1C[C@@H](Cc2ccccc2)CO1: 0.6